# Computed reaction energies (gas phase, 298.15 K, from a machine-learned potential, ±2 kJ/mol)

{"reaction": "C=CC(=O)OCCC#N + C ⇌ C=C + CC(=O)OCCC#N", "type": "exchange of groups with methane", "heat_of_reaction_kj_per_mol": 19, "delta_g_kj_per_mol": 13}
{"reaction": "C=CC(=O)OCCC#N + Cl ⇌ CC(Cl)C(=O)OCCC#N", "type": "addition of hydrogen chloride to the C=C bond", "heat_of_reaction_kj_per_mol": -52, "delta_g_kj_per_mol": -8}
{"reaction": "N#CCC=CCN + ClCl ⇌ N#CCC=CC(N)Cl + Cl", "type": "chlorination of a saturated carbon", "heat_of_reaction_kj_per_mol": -141, "delta_g_kj_per_mol": -139}
{"reaction": "N#CCC=CCN + BrBr ⇌ N#CCC(Br)C(Br)CN", "type": "addition of bromine to the C=C bond", "heat_of_reaction_kj_per_mol": -121, "delta_g_kj_per_mol": -72}
{"reaction": "CC(=O)C=CC#N + Br ⇌ CC(=O)C(Br)CC#N", "type": "addition of hydrogen bromide to the C=C bond", "heat_of_reaction_kj_per_mol": -59, "delta_g_kj_per_mol": -14}
{"reaction": "CC(=O)C=CC#N + C ⇌ C=CC(C)=O + CC#N", "type": "exchange of groups with methane", "heat_of_reaction_kj_per_mol": 7, "delta_g_kj_per_mol": 4}
{"reaction": "NC1CC(=O)N(CO)C1 ⇌ NC1CC(=O)N(C=O)C1 + [H][H]", "type": "loss of hydrogen from the alcohol", "heat_of_reaction_kj_per_mol": 35, "delta_g_kj_per_mol": 0}
{"reaction": "NC1CC(=O)N(CO)C1 + ClCl ⇌ NC1CN(CO)C(=O)C1Cl + Cl", "type": "chlorination of a saturated carbon", "heat_of_reaction_kj_per_mol": -114, "delta_g_kj_per_mol": -112}